Proton affinities, calculated (isolated molecules, 298.15 K, ±0.5 kcal/mol)

O=Cc1ccc(C(F)(F)F)cn1:

{"ion_formed": "O=Cc1ccc(C(F)(F)F)c[nH+]1", "atom": "N", "proton_affinity_kcal_per_mol": 209.4}
{"ion_formed": "[OH+]=Cc1ccc(C(F)(F)F)cn1", "atom": "O", "proton_affinity_kcal_per_mol": 193.4}

NCc1ccnc(Cl)c1:

{"ion_formed": "NCc1cc[nH+]c(Cl)c1", "atom": "N", "proton_affinity_kcal_per_mol": 222.4}
{"ion_formed": "[NH3+]Cc1ccnc(Cl)c1", "atom": "N", "proton_affinity_kcal_per_mol": 210.8}

CS(=O)(=O)C1=CCCC1Br:

{"ion_formed": "CS(=O)(=[OH+])C1=CCCC1Br", "atom": "O", "proton_affinity_kcal_per_mol": 195.8}